# Bond lengths and angles (computed, gas phase, atoms numbered as in the SMILES, hydrogens last)

## COCCOC(=O)OC[Si](C)(C)C

bond,length (Å)
C1-O2,1.408
O2-C3,1.407
C3-C4,1.505
C4-O5,1.434
O5-C6,1.332
C6=O7,1.204
C6-O8,1.331
O8-C9,1.446
C9-Si10,1.889
Si10-C11,1.863
Si10-C12,1.863
Si10-C13,1.867
C1-H14,1.086
C1-H15,1.094
C1-H16,1.095
C3-H17,1.098
C3-H18,1.095
C4-H19,1.086
C4-H20,1.088
C9-H21,1.092
C9-H22,1.092
C11-H23,1.091
C11-H24,1.091
C11-H25,1.090
C12-H26,1.091
C12-H27,1.091
C12-H28,1.090
C13-H29,1.091
C13-H30,1.091
C13-H31,1.091

angle,value (degrees)
C1-O2-C3,111.5
O2-C3-C4,108.8
C3-C4-O5,112.1
C4-O5-C6,114.7
O5-C6-O7,126.1
O5-C6-O8,107.9
O7-C6-O8,126.0
C6-O8-C9,114.7
O8-C9-Si10,107.4
C9-Si10-C11,108.6
C9-Si10-C12,108.4
C9-Si10-C13,106.8
C11-Si10-C12,110.7
C11-Si10-C13,111.1

## COCCOC(=O)OCc1ccc(OC)cc1

bond,length (Å)
C1-O2,1.408
O2-C3,1.406
C3-C4,1.505
C4-O5,1.434
O5-C6,1.331
C6=O7,1.206
C6-O8,1.330
O8-C9,1.447
C9-C10,1.497
C10:C11,1.389
C11:C12,1.394
C12:C13,1.392
C13-O14,1.359
O14-C15,1.414
C13:C16,1.397
C16:C17,1.382
C17:C10,1.398
C1-H18,1.086
C1-H19,1.095
C1-H20,1.094
C3-H21,1.098
C3-H22,1.095
C4-H23,1.086
C4-H24,1.088
C9-H25,1.087
C9-H26,1.086
C11-H27,1.081
C12-H28,1.079
C15-H29,1.091
C15-H30,1.085
C15-H31,1.091
C16-H32,1.080
C17-H33,1.082

angle,value (degrees)
C1-O2-C3,111.6
O2-C3-C4,108.8
C3-C4-O5,111.8
C4-O5-C6,114.7
O5-C6-O7,125.9
O5-C6-O8,108.0
O7-C6-O8,126.1
C6-O8-C9,114.7
O8-C9-C10,111.7
C9-C10-C11,121.2
C9-C10-C17,120.2
C11-C10-C17,118.6
C10-C11-C12,121.2
C11-C12-C13,119.4